Computed conformers (isolated molecules, atoms numbered as in the SMILES, hydrogens last, machine-learned potential, ±0.004 eV):

CC(=O)CC(=O)OCc1cccs1

| conformer | shape | relative energy (eV) |
| --- | --- | --- |
| 1 | C1-C2-C4-C5 72°; C2-C4-C5-O6 -7°; C4-C5-O7-C8 177°; C5-O7-C8-C9 -81°; O7-C8-C9-C10 98° | 0.000 |
| 2 | C1-C2-C4-C5 58°; C2-C4-C5-O6 13°; C4-C5-O7-C8 -175°; C5-O7-C8-C9 82°; O7-C8-C9-C10 -93° | 0.011 |
| 3 | C1-C2-C4-C5 -177°; C2-C4-C5-O6 -99°; C4-C5-O7-C8 -173°; C5-O7-C8-C9 177°; O7-C8-C9-C10 114° | 0.037 |
| 4 | C1-C2-C4-C5 -180°; C2-C4-C5-O6 -97°; C4-C5-O7-C8 -174°; C5-O7-C8-C9 179°; O7-C8-C9-C10 -100° | 0.039 |
| 5 | C1-C2-C4-C5 -70°; C2-C4-C5-O6 0°; C4-C5-O7-C8 179°; C5-O7-C8-C9 179°; O7-C8-C9-C10 104° | 0.041 |

CNS(=O)(=O)c1cccc(C(C)C)c1

| conformer | shape | relative energy (eV) |
| --- | --- | --- |
| 1 | C1-N2-S3-O4 52°; N2-S3-C6-C7 -84°; C9-C10-C11-C12 -117° | 0.000 |
| 2 | C1-N2-S3-O4 -52°; N2-S3-C6-C7 -92°; C9-C10-C11-C12 -118° | 0.006 |
| 3 | C1-N2-S3-O4 -163°; N2-S3-C6-C7 -108°; C9-C10-C11-C12 -117° | 0.044 |
| 4 | C1-N2-S3-O4 -31°; N2-S3-C6-C7 -107°; C9-C10-C11-C12 62° | 0.047 |
| 5 | C1-N2-S3-O4 -30°; N2-S3-C6-C7 74°; C9-C10-C11-C12 61° | 0.051 |

C1CCCC(CCC[C@H]2CCC[C@@H]3NCS[C@H]23)CC1

| conformer | shape | relative energy (eV) |
| --- | --- | --- |
| 1 | C4-C5-C6-C7 60°; C5-C6-C7-C8 172°; C6-C7-C8-C9 -66°; C7-C8-C9-C10 180° | 0.000 |
| 2 | C4-C5-C6-C7 55°; C5-C6-C7-C8 59°; C6-C7-C8-C9 177°; C7-C8-C9-C10 70° | 0.006 |
| 3 | C4-C5-C6-C7 -172°; C5-C6-C7-C8 169°; C6-C7-C8-C9 60°; C7-C8-C9-C10 62° | 0.013 |
| 4 | C4-C5-C6-C7 -180°; C5-C6-C7-C8 58°; C6-C7-C8-C9 180°; C7-C8-C9-C10 178° | 0.023 |
| 5 | C4-C5-C6-C7 175°; C5-C6-C7-C8 -58°; C6-C7-C8-C9 -177°; C7-C8-C9-C10 -57° | 0.055 |

N#CC[C@H](CC(F)(F)F)N=O

| conformer | shape | relative energy (eV) |
| --- | --- | --- |
| 1 | C2-C3-C4-C5 -59°; C3-C4-C5-C6 -54°; C4-C5-C6-F7 71°; C3-C4-N10-O11 -5° | 0.000 |
| 2 | C2-C3-C4-C5 -60°; C3-C4-C5-C6 169°; C4-C5-C6-F7 -61°; C3-C4-N10-O11 -106° | 0.013 |
| 3 | C2-C3-C4-C5 51°; C3-C4-C5-C6 164°; C4-C5-C6-F7 -63°; C3-C4-N10-O11 -102° | 0.049 |
| 4 | C2-C3-C4-C5 176°; C3-C4-C5-C6 66°; C4-C5-C6-F7 -70°; C3-C4-N10-O11 -141° | 0.054 |
| 5 | C2-C3-C4-C5 -178°; C3-C4-C5-C6 167°; C4-C5-C6-F7 59°; C3-C4-N10-O11 -113° | 0.061 |

FC(F)(F)O[C@H]1CCCC[C@H]2S[C@]21Oc1ccc2ccnnc2n1

| conformer | shape | relative energy (eV) |
| --- | --- | --- |
| 1 | F1-C2-O5-C6 -59°; C2-O5-C6-C7 109°; S12-C13-O14-C15 -149°; C13-O14-C15-C16 -177° | 0.000 |
| 2 | F1-C2-O5-C6 -165°; C2-O5-C6-C7 -54°; S12-C13-O14-C15 -145°; C13-O14-C15-C16 -178° | 0.063 |
| 3 | F1-C2-O5-C6 -58°; C2-O5-C6-C7 109°; S12-C13-O14-C15 -148°; C13-O14-C15-C16 -179° | 0.112 |
| 4 | F1-C2-O5-C6 56°; C2-O5-C6-C7 141°; S12-C13-O14-C15 -145°; C13-O14-C15-C16 180° | 0.116 |

FC(F)(F)O[C@H]1CCCC[C@H]2S[C@@]21Oc1ccc2ccnnc2n1

| conformer | shape | relative energy (eV) |
| --- | --- | --- |
| 1 | F1-C2-O5-C6 51°; C2-O5-C6-C7 141°; S12-C13-O14-C15 -67°; C13-O14-C15-C16 180° | 0.000 |
| 2 | F1-C2-O5-C6 -64°; C2-O5-C6-C7 116°; S12-C13-O14-C15 -66°; C13-O14-C15-C16 179° | 0.065 |
| 3 | F1-C2-O5-C6 178°; C2-O5-C6-C7 135°; S12-C13-O14-C15 -64°; C13-O14-C15-C16 -5° | 0.087 |